Conformers (calculated, gas phase, atoms numbered as in the SMILES, hydrogens last, from a machine-learned potential, ±0.1 kcal/mol)

C=CCSC#N

conformer,shape,energy above the lowest (kcal/mol)
1,C1-C2-C3-S4 109°; C2-C3-S4-C5 -64°,0.00
2,C1-C2-C3-S4 -118°; C2-C3-S4-C5 -66°,0.72
3,C1-C2-C3-S4 109°; C2-C3-S4-C5 168°,1.02
4,C1-C2-C3-S4 1°; C2-C3-S4-C5 70°,1.44
5,C1-C2-C3-S4 0°; C2-C3-S4-C5 -180°,2.12

C=C[C@@H](N/C=C/Oc1ccccc1)OC

conformer,shape,energy above the lowest (kcal/mol)
1,C1-C2-C3-N4 19°; C2-C3-N4-C5 -178°; C3-N4-C5-C6 6°; C5-C6-O7-C8 137°; C6-O7-C8-C9 -15°,0.00
2,C1-C2-C3-N4 -128°; C2-C3-N4-C5 68°; C3-N4-C5-C6 141°; C5-C6-O7-C8 132°; C6-O7-C8-C9 -19°,0.76
3,C1-C2-C3-N4 18°; C2-C3-N4-C5 -178°; C3-N4-C5-C6 -142°; C5-C6-O7-C8 131°; C6-O7-C8-C9 162°,1.42
4,C1-C2-C3-N4 17°; C2-C3-N4-C5 59°; C3-N4-C5-C6 20°; C5-C6-O7-C8 128°; C6-O7-C8-C9 168°,1.66
5,C1-C2-C3-N4 20°; C2-C3-N4-C5 -162°; C3-N4-C5-C6 -145°; C5-C6-O7-C8 -14°; C6-O7-C8-C9 110°,3.06